## Deprotonation enthalpies of OCCc1nnon1 (calculated, gas phase, 298.15 K, from a machine-learned potential, ±1.9 kJ/mol)

ion formed	atom	deprotonation enthalpy (kJ/mol)
[O-]CCc1nnon1	O	1521.9